# Conformers (calculated, isolated molecules, atoms numbered as in the SMILES, hydrogens last, machine-learned potential, ±0.4 kJ/mol)

## CC#C/C=C/C=C\C=C\c1ccc([N+](=O)[O-])cc1

conformer: shape, energy above the lowest (kJ/mol)
1: C4-C5-C6-C7 180°; C6-C7-C8-C9 -180°; C8-C9-C10-C11 177°; C12-C13-N14-O15 0°, 0.00
2: C4-C5-C6-C7 180°; C6-C7-C8-C9 -180°; C8-C9-C10-C11 -176°; C12-C13-N14-O15 1°, 0.00
3: C4-C5-C6-C7 179°; C6-C7-C8-C9 -179°; C8-C9-C10-C11 -6°; C12-C13-N14-O15 180°, 0.00
4: C4-C5-C6-C7 -39°; C6-C7-C8-C9 174°; C8-C9-C10-C11 -4°; C12-C13-N14-O15 0°, 13.49
5: C4-C5-C6-C7 174°; C6-C7-C8-C9 -37°; C8-C9-C10-C11 -16°; C12-C13-N14-O15 179°, 14.20

## CC#C/C=C/C=C/C=C/c1ccco1

1: C4-C5-C6-C7 -180°; C6-C7-C8-C9 -180°; C8-C9-C10-C11 180°, 0.00
2: C4-C5-C6-C7 -180°; C6-C7-C8-C9 -180°; C8-C9-C10-C11 1°, 5.06
3: C4-C5-C6-C7 180°; C6-C7-C8-C9 -21°; C8-C9-C10-C11 177°, 13.67
4: C4-C5-C6-C7 -22°; C6-C7-C8-C9 179°; C8-C9-C10-C11 180°, 13.96
5: C4-C5-C6-C7 179°; C6-C7-C8-C9 -22°; C8-C9-C10-C11 -8°, 19.07

## CC#C/C=C/C=C\C=C/c1ccco1

1: C4-C5-C6-C7 180°; C6-C7-C8-C9 -180°; C8-C9-C10-C11 180°, 0.00
2: C4-C5-C6-C7 -179°; C6-C7-C8-C9 -171°; C8-C9-C10-C11 23°, 3.53
3: C4-C5-C6-C7 36°; C6-C7-C8-C9 -170°; C8-C9-C10-C11 -178°, 14.16
4: C4-C5-C6-C7 -38°; C6-C7-C8-C9 172°; C8-C9-C10-C11 178°, 14.18
5: C4-C5-C6-C7 -33°; C6-C7-C8-C9 166°; C8-C9-C10-C11 -20°, 15.17

## CC#C/C=C/C=C\C=C\c1ccco1

1: C4-C5-C6-C7 180°; C6-C7-C8-C9 -180°; C8-C9-C10-C11 -180°, 0.00
2: C4-C5-C6-C7 180°; C6-C7-C8-C9 180°; C8-C9-C10-C11 0°, 5.18
3: C4-C5-C6-C7 174°; C6-C7-C8-C9 -37°; C8-C9-C10-C11 177°, 14.49
4: C4-C5-C6-C7 37°; C6-C7-C8-C9 -175°; C8-C9-C10-C11 179°, 14.85
5: C4-C5-C6-C7 -37°; C6-C7-C8-C9 175°; C8-C9-C10-C11 180°, 14.85